Enthalpies of homolysis (computed, isolated molecules, 298.15 K, ±0.5 kcal/mol)

**OCCC#CCCl**

| bond | radicals formed | enthalpy of homolysis (kcal/mol) |
| --- | --- | --- |
| C-O | hydroxyl radical ([OH]) + [CH2]CC#CCCl | 96.2 |
| C-C | [CH2]O + [CH2]C#CCCl | 76.6 |
| C-C | [CH2]CO + [C]#CCCl | 127.1 |
| C-C | [C]#CCCO + [CH2]Cl | 119.9 |
| C-Cl | [CH2]C#CCCO + chlorine atom ([Cl]) | 70.3 |
| O-H | [O]CCC#CCCl + hydrogen atom ([H]) | 106.1 |
| C-H | O[CH]CC#CCCl + hydrogen atom ([H]) | 95.9 |
| C-H | OC[CH]C#CCCl + hydrogen atom ([H]) | 90.4 |
| C-H | OCCC#C[CH]Cl + hydrogen atom ([H]) | 87.2 |

**C#CCC(O)(C#N)CO**

| bond | radicals formed | enthalpy of homolysis (kcal/mol) |
| --- | --- | --- |
| C-C | [C]#C + [CH2]C(O)(C#N)CO | 126.3 |
| C-C | C#C[CH2] + N#C[C](O)CO | 68.9 |
| C-O | C#CC[C](C#N)CO + hydroxyl radical ([OH]) | 89.1 |
| C-C | C#CC[C](O)CO + [C]#N | 113.0 |
| C-C | C#CC[C](O)C#N + [CH2]O | 78.1 |
| C-O | C#CCC([CH2])(O)C#N + hydroxyl radical ([OH]) | 97.8 |
| C-H | [C]#CCC(O)(C#N)CO + hydrogen atom ([H]) | 133.7 |
| C-H | C#C[CH]C(O)(C#N)CO + hydrogen atom ([H]) | 92.1 |
| O-H | C#CCC([O])(C#N)CO + hydrogen atom ([H]) | 111.2 |
| C-H | C#CCC(O)(C#N)[CH]O + hydrogen atom ([H]) | 99.2 |
| O-H | C#CCC(O)(C#N)C[O] + hydrogen atom ([H]) | 107.9 |

**CC#Cc1cc(S)no1**

| bond | radicals formed | enthalpy of homolysis (kcal/mol) |
| --- | --- | --- |
| C-C | methyl radical ([CH3]) + [C]#Cc1cc(S)no1 | 125.7 |
| C-C | [C]#CC + Sc1c[c]on1 | 145.0 |
| C-S | CC#Cc1c[c]no1 + sulfanyl radical ([SH]) | 91.7 |
| C-H | [CH2]C#Cc1cc(S)no1 + hydrogen atom ([H]) | 88.8 |
| C-H | CC#Cc1[c]c(S)no1 + hydrogen atom ([H]) | 122.2 |
| S-H | CC#Cc1cc([S])no1 + hydrogen atom ([H]) | 84.3 |